Bond dissociation enthalpies (computed, isolated molecules, 298.15 K, ±0.6 kcal/mol):

**C=COC(=O)CCCO**

bond,radicals formed,bond dissociation enthalpy (kcal/mol)
C-O,C=C[O] + O=[C]CCCO,76.7
C-C,[CH2]C(=O)OC=C + [CH2]CO,87.1
C-C,[CH2]CC(=O)OC=C + [CH2]O,87.6
C-H,C=COC(=O)CC[CH]O + [H] (hydrogen atom),93.1
C-H,C=COC(=O)[CH]CCO + [H] (hydrogen atom),93.8
C-C,C=CO[C]=O + [CH2]CCO,95.2
C-O,[CH2]CCC(=O)OC=C + [OH] (hydroxyl radical),95.3
C-H,C=COC(=O)C[CH]CO + [H] (hydrogen atom),99.4
C-O,[CH]=C (vinyl radical) + [O]C(=O)CCCO,101.1
O-H,C=COC(=O)CCC[O] + [H] (hydrogen atom),105.0
C-H,C=[C]OC(=O)CCCO + [H] (hydrogen atom),113.0
C-H,[CH]=COC(=O)CCCO + [H] (hydrogen atom),114.2

**COC(=O)C1CCCC(C(N)=O)O1**

bond,radicals formed,bond dissociation enthalpy (kcal/mol)
C-H,COC(=O)[C]1CCCC(C(N)=O)O1 + [H] (hydrogen atom),86.3
C-C,COC(=O)C1CCC[CH]O1 + N[C]=O,87.6
C-O,[CH3] (methyl radical) + NC(=O)C1CCCC(C([O])=O)O1,88.5
C-C,CO[C]=O + NC(=O)C1CCC[CH]O1,88.9
C-H,COC(=O)C1CCC[C](C(N)=O)O1 + [H] (hydrogen atom),89.4
C-H,COC(=O)C1C[CH]CC(C(N)=O)O1 + [H] (hydrogen atom),99.4
C-H,[CH2]OC(=O)C1CCCC(C(N)=O)O1 + [H] (hydrogen atom),99.6
C-O,C[O] (methoxy radical) + NC(=O)C1CCCC([C]=O)O1,99.9
C-H,COC(=O)C1CC[CH]C(C(N)=O)O1 + [H] (hydrogen atom),100.7
C-H,COC(=O)C1[CH]CCC(C(N)=O)O1 + [H] (hydrogen atom),100.8
C-N,COC(=O)C1CCCC([C]=O)O1 + [NH2] (amino radical),103.0
N-H,COC(=O)C1CCCC(C([NH])=O)O1 + [H] (hydrogen atom),116.6

**OCc1ccc2ccc(Cl)cc2n1**

bond,radicals formed,bond dissociation enthalpy (kcal/mol)
C-H,O[CH]c1ccc2ccc(Cl)cc2n1 + [H] (hydrogen atom),78.7
C-O,[OH] (hydroxyl radical) + [CH2]c1ccc2ccc(Cl)cc2n1,84.8
C-Cl,OCc1ccc2cc[c]cc2n1 + [Cl] (chlorine atom),96.7
C-C,[CH2]O + Clc1ccc2cc[c]nc2c1,97.6
O-H,[O]Cc1ccc2ccc(Cl)cc2n1 + [H] (hydrogen atom),107.1
C-H,OCc1c[c]c2ccc(Cl)cc2n1 + [H] (hydrogen atom),112.8
C-H,OCc1ccc2[c]cc(Cl)cc2n1 + [H] (hydrogen atom),113.3
C-H,OCc1[c]cc2ccc(Cl)cc2n1 + [H] (hydrogen atom),113.7
C-H,OCc1ccc2c[c]c(Cl)cc2n1 + [H] (hydrogen atom),114.9
C-H,OCc1ccc2ccc(Cl)[c]c2n1 + [H] (hydrogen atom),116.7

**OCc1nc(Cc2ccccc2)cs1**

bond,radicals formed,bond dissociation enthalpy (kcal/mol)
C-H,O[CH]c1nc(Cc2ccccc2)cs1 + [H] (hydrogen atom),79.2
C-O,[OH] (hydroxyl radical) + [CH2]c1nc(Cc2ccccc2)cs1,80.8
C-H,OCc1nc([CH]c2ccccc2)cs1 + [H] (hydrogen atom),83.1
C-C,[CH2]c1csc(CO)n1 + [c]1ccccc1 (phenyl radical),91.7
C-C,OCc1n[c]cs1 + [CH2]c1ccccc1 (benzyl radical),95.4
C-C,[CH2]O + [c]1nc(Cc2ccccc2)cs1,100.3
O-H,[O]Cc1nc(Cc2ccccc2)cs1 + [H] (hydrogen atom),106.1
C-H,OCc1nc(Cc2c[c]ccc2)cs1 + [H] (hydrogen atom),112.7
C-H,OCc1nc(Cc2[c]cccc2)cs1 + [H] (hydrogen atom),112.8
C-H,OCc1nc(Cc2cc[c]cc2)cs1 + [H] (hydrogen atom),113.0
C-H,OCc1nc(Cc2ccccc2)[c]s1 + [H] (hydrogen atom),119.2

**FC(F)(F)C1CC1C=CBr**

bond,radicals formed,bond dissociation enthalpy (kcal/mol)
C-Br,[CH]=CC1CC1C(F)(F)F + [Br] (bromine atom),81.3
C-H,FC(F)(F)C1C[C]1C=CBr + [H] (hydrogen atom),95.8
C-H,FC(F)(F)C1CC1[C]=CBr + [H] (hydrogen atom),106.4
C-C,F[C](F)F + BrC=CC1[CH]C1,109.6
C-H,FC(F)(F)[C]1CC1C=CBr + [H] (hydrogen atom),110.4
C-C,FC(F)(F)C1[CH]C1 + [CH]=CBr,110.8
C-H,FC(F)(F)C1CC1C=[C]Br + [H] (hydrogen atom),110.8
C-H,FC(F)(F)C1[CH]C1C=CBr + [H] (hydrogen atom),110.9
C-F,[F] (fluorine atom) + F[C](F)C1CC1C=CBr,126.1

**CC(=O)N(C)CS**

bond,radicals formed,bond dissociation enthalpy (kcal/mol)
C-S,[CH2]N(C)C(C)=O + [SH] (sulfanyl radical),68.1
C-N,C[N]C(C)=O + [CH2]S,85.0
C-C,[CH3] (methyl radical) + CN([C]=O)CS,87.5
S-H,CC(=O)N(C)C[S] + [H] (hydrogen atom),88.4
C-N,CC(=O)[N]CS + [CH3] (methyl radical),89.6
C-N,C[C]=O (acetyl radical) + C[N]CS,91.6
C-H,[CH2]N(CS)C(C)=O + [H] (hydrogen atom),93.2
C-H,CC(=O)N(C)[CH]S + [H] (hydrogen atom),94.9
C-H,[CH2]C(=O)N(C)CS + [H] (hydrogen atom),98.9

**O=Cc1cscc1-c1ccccc1**

bond,radicals formed,bond dissociation enthalpy (kcal/mol)
C-H,O=[C]c1cscc1-c1ccccc1 + [H] (hydrogen atom),90.3
C-C,[CH]=O (formyl radical) + [c]1cscc1-c1ccccc1,99.8
C-H,O=Cc1cscc1-c1[c]cccc1 + [H] (hydrogen atom),112.5
C-H,O=Cc1cscc1-c1c[c]ccc1 + [H] (hydrogen atom),112.8
C-H,O=Cc1cscc1-c1cc[c]cc1 + [H] (hydrogen atom),113.1
C-H,O=Cc1cs[c]c1-c1ccccc1 + [H] (hydrogen atom),118.2
C-H,O=Cc1[c]scc1-c1ccccc1 + [H] (hydrogen atom),119.1
C-C,O=Cc1[c]csc1 + [c]1ccccc1 (phenyl radical),120.3